Computed geometry (gas phase, Å, at the energy minimum):

30
C12H14N2O2
C -1.588 -0.535 1.384
H 1.000 -0.272 -0.334
C 2.291 2.334 -0.591
C -2.137 1.706 0.350
H -1.580 -0.063 2.358
C 4.046 0.760 -0.285
C -1.112 2.549 -0.379
N 1.155 2.926 -0.609
H -1.324 -4.327 -0.888
O -1.353 3.445 -1.131
H -2.134 2.017 1.395
H -1.577 -2.239 -2.067
C 1.795 -0.045 0.374
C -1.307 -1.893 1.287
C 2.731 1.000 -0.160
H 4.467 -0.194 -0.001
C -1.583 -1.765 -1.094
H -2.081 0.157 -1.880
H -1.085 -2.464 2.179
C -1.299 -2.525 0.044
H -3.104 1.969 -0.075
H 1.310 0.292 1.287
H 4.722 1.510 -0.671
N -0.951 -3.873 -0.070
H -1.126 -4.416 0.759
O 0.140 2.114 -0.047
C -1.869 0.227 0.256
H 3.069 2.975 -0.991
C -1.867 -0.413 -0.984
H 2.350 -0.957 0.584
SMILES: C=C(C)/C=N\OC(=O)Cc1ccc(N)cc1